Geometry and vibrations of O=C1OC[C@@H](S)[C@H]1c1ccc([N+](=O)[O-])cc1, C10H9NO4S (computed, gas phase, Å, at the energy minimum):

25
C10H9NO4S
O -1.055 -3.305 -0.373
C -0.428 -2.625 0.379
O 0.801 -2.983 0.836
C 1.323 -1.975 1.716
C 0.102 -1.200 2.192
S 0.473 0.399 2.926
C -0.815 -1.266 0.955
C -0.578 -0.168 -0.052
C -1.338 1.001 0.031
C -1.121 2.053 -0.845
C -0.128 1.921 -1.803
N 0.112 3.033 -2.732
O -0.612 4.013 -2.638
O 1.022 2.910 -3.537
C 0.641 0.775 -1.918
C 0.406 -0.272 -1.037
H 1.859 -2.469 2.520
H 2.009 -1.334 1.159
H -0.378 -1.759 2.996
H 0.996 0.956 1.826
H -1.867 -1.283 1.231
H -2.103 1.086 0.790
H -1.702 2.961 -0.799
H 1.394 0.711 -2.687
H 0.985 -1.180 -1.138

Vibrational wavenumbers, cm⁻¹: 35, 47, 60, 77, 116, 134, 196, 208, 238, 278, 309, 316, 368, 382, 418, 480, 512, 534, 552, 635, 646, 690, 708, 732, 761, 806, 839, 853, 870, 876, 898, 931, 981, 989, 998, 1036, 1064, 1066, 1104, 1126, 1134, 1179, 1207, 1211, 1230, 1260, 1278, 1314, 1326, 1346, 1357, 1386, 1396, 1449, 1525, 1537, 1587, 1650, 1655, 1856, 2694, 3058, 3074, 3116, 3149, 3182, 3197, 3235, 3236
Zero-point energy: 4.941 eV
Entropy at 298.15 K (vibrations below 60 cm^-1 counted as 60): 496.1 J/(mol K)
Rotational constants (GHz): 0.879, 0.277, 0.242